**Calculated conformers (isolated molecules, atoms numbered as in the SMILES, hydrogens last, from a machine-learned potential, ±0.1 kcal/mol)**

**C[P@](CO)[C@@]12NCC[C@H]1CNCN2**

conformer: shape | energy above the lowest (kcal/mol)
1: C1-P2-C3-O4 178°; P2-C3-O4-H19 49°; C1-P2-C5-N6 158°; P2 on C5 axial; N6 on C5 equatorial; C8 on C9 equatorial; hydrogen bond O4-H···N6 1.92 Å | 0.00
2: C1-P2-C3-O4 -179°; P2-C3-O4-H19 48°; C1-P2-C5-N6 161°; hydrogen bond O4-H···N6 1.92 Å | 0.90
3: C1-P2-C3-O4 -52°; P2-C3-O4-H19 -177°; C1-P2-C5-N6 162°; P2 on C5 axial; N6 on C5 equatorial; C8 on C9 equatorial; hydrogen bond N13-H···O4 2.14 Å | 2.28
4: C1-P2-C3-O4 178°; P2-C3-O4-H19 49°; C1-P2-C5-N6 159°; P2 on C5 axial; N6 on C5 equatorial; C8 on C9 equatorial; hydrogen bond O4-H···N6 1.92 Å | 2.78
5: C1-P2-C3-O4 173°; P2-C3-O4-H19 53°; C1-P2-C5-N6 159°; P2 on C5 axial; N6 on C5 equatorial; C8 on C9 equatorial; hydrogen bond O4-H···N6 1.97 Å | 3.45

**C[P@](CO)[C@H]1O[C@@H]2SCO[C@@]2(C#N)O1**

1: C1-P2-C3-O4 -46°; P2-C3-O4-H20 -172°; C1-P2-C5-O6 176° | 0.00
2: C1-P2-C3-O4 -35°; P2-C3-O4-H20 -57°; C1-P2-C5-O6 -67°; hydrogen bond O4-H···O14 2.04 Å | 0.00
3: C1-P2-C3-O4 -34°; P2-C3-O4-H20 -46°; C1-P2-C5-O6 64°; hydrogen bond O4-H···O6 2.00 Å | 0.09
4: C1-P2-C3-O4 -177°; P2-C3-O4-H20 56°; C1-P2-C5-O6 166°; hydrogen bond O4-H···O6 2.16 Å | 0.36
5: C1-P2-C3-O4 -47°; P2-C3-O4-H20 75°; C1-P2-C5-O6 -179° | 0.59

**C[P@](CO)S[C@@](F)(Oc1nnsn1)S(N)(=O)=O**

1: C1-P2-C3-O4 -172°; P2-C3-O4-H23 68°; C1-P2-S5-C6 -121°; P2-S5-C6-F7 -164°; S5-C6-O8-C9 -50° | 0.00
2: C1-P2-C3-O4 -50°; P2-C3-O4-H23 -62°; C1-P2-S5-C6 -166°; P2-S5-C6-F7 -168°; S5-C6-O8-C9 -179°; hydrogen bond N15-H···N10 2.23 Å | 0.44
3: C1-P2-C3-O4 73°; P2-C3-O4-H23 68°; C1-P2-S5-C6 -132°; P2-S5-C6-F7 175°; S5-C6-O8-C9 -179°; hydrogen bond N15-H···N10 2.21 Å | 1.70
4: C1-P2-C3-O4 -65°; P2-C3-O4-H23 51°; C1-P2-S5-C6 20°; P2-S5-C6-F7 -179°; S5-C6-O8-C9 -49°; hydrogen bond O4-H···O16 1.94 Å; hydrogen bond N15-H···O4 2.01 Å | 1.78
5: C1-P2-C3-O4 -49°; P2-C3-O4-H23 -66°; C1-P2-S5-C6 -162°; P2-S5-C6-F7 -50°; S5-C6-O8-C9 58° | 3.24

**C[P@](CO)c1c(NO)cc(Br)c(S(=O)(=O)Nc2nnco2)c1Cl**

1: C1-P2-C3-O4 95°; P2-C3-O4-H29 54°; C1-P2-C5-C6 -114°; C5-C6-N7-O8 -157°; C6-N7-O8-H31 -122° | 0.00
2: C1-P2-C3-O4 -2°; P2-C3-O4-H29 168°; C1-P2-C5-C6 -116°; C5-C6-N7-O8 -156°; C6-N7-O8-H31 -123° | 2.75
3: C1-P2-C3-O4 -52°; P2-C3-O4-H29 174°; C1-P2-C5-C6 29°; C5-C6-N7-O8 167°; C6-N7-O8-H31 -63°; hydrogen bond N7-H···O4 1.90 Å | 2.89
4: C1-P2-C3-O4 176°; P2-C3-O4-H29 161°; C1-P2-C5-C6 -129°; C5-C6-N7-O8 -158°; C6-N7-O8-H31 -122° | 3.52
5: C1-P2-C3-O4 -70°; P2-C3-O4-H29 36°; C1-P2-C5-C6 -142°; C5-C6-N7-O8 -155°; C6-N7-O8-H31 -121° | 3.77

**C[P@](CO)c1ncsc1C(=O)[C@H]1CC[C@H](F)C1**

1: C1-P2-C3-O4 -47°; P2-C3-O4-H23 -68°; C1-P2-C5-N6 106°; S8-C9-C10-O11 -174°; C9-C10-C12-C13 162°; hydrogen bond O4-H···N6 2.06 Å | 0.00
2: C1-P2-C3-O4 -38°; P2-C3-O4-H23 -50°; C1-P2-C5-N6 60°; S8-C9-C10-O11 -5°; C9-C10-C12-C13 170°; hydrogen bond O4-H···N6 1.96 Å | 0.22
3: C1-P2-C3-O4 -172°; P2-C3-O4-H23 70°; C1-P2-C5-N6 114°; S8-C9-C10-O11 -178°; C9-C10-C12-C13 79°; hydrogen bond O4-H···N6 2.09 Å | 0.56
4: C1-P2-C3-O4 82°; P2-C3-O4-H23 63°; C1-P2-C5-N6 -6°; S8-C9-C10-O11 171°; C9-C10-C12-C13 167° | 2.80
5: C1-P2-C3-O4 86°; P2-C3-O4-H23 64°; C1-P2-C5-N6 -6°; S8-C9-C10-O11 171°; C9-C10-C12-C13 165° | 2.90

**C[P@](CO)c1ncsc1C(=O)[C@H]1CC[C@@H](F)C1**

1: C1-P2-C3-O4 -48°; P2-C3-O4-H23 -67°; C1-P2-C5-N6 107°; S8-C9-C10-O11 -175°; C9-C10-C12-C13 168°; hydrogen bond O4-H···N6 2.05 Å | 0.00
2: C1-P2-C3-O4 -42°; P2-C3-O4-H23 -62°; C1-P2-C5-N6 87°; S8-C9-C10-O11 -7°; C9-C10-C12-C13 166°; hydrogen bond O4-H···N6 1.97 Å | 0.08
3: C1-P2-C3-O4 -173°; P2-C3-O4-H23 69°; C1-P2-C5-N6 117°; S8-C9-C10-O11 175°; C9-C10-C12-C13 171°; hydrogen bond O4-H···N6 2.08 Å | 0.54
4: C1-P2-C3-O4 -172°; P2-C3-O4-H23 70°; C1-P2-C5-N6 114°; S8-C9-C10-O11 -178°; C9-C10-C12-C13 77°; hydrogen bond O4-H···N6 2.09 Å | 1.33
5: C1-P2-C3-O4 -171°; P2-C3-O4-H23 -15°; C1-P2-C5-N6 4°; S8-C9-C10-O11 164°; C9-C10-C12-C13 84°; hydrogen bond O4-H···O11 1.92 Å | 2.04